## Conformers (computed, gas phase, atoms numbered as in the SMILES, hydrogens last, ±0.1 kcal/mol)

### C[C@@H]([C@@H]1C[C@H]2NCC[C@]23CCCS[C@@H]13)[C@]1(Cl)CCC[C@H](CN)C1

| conformer | shape | relative energy (kcal/mol) |
| --- | --- | --- |
| 1 | C1-C2-C3-C4 64°; C1-C2-C15-Cl16 -53°; C19-C20-C21-N22 173°; C20-C21-N22-H53 -55°; C8 on C9 axial; C5 on C9 equatorial; C3 on C14 equatorial; C2 on C15 equatorial; Cl16 on C15 axial; C21 on C20 equatorial | 0.00 |
| 2 | C1-C2-C3-C4 64°; C1-C2-C15-Cl16 -52°; C19-C20-C21-N22 175°; C20-C21-N22-H53 74°; C8 on C9 axial; C5 on C9 equatorial; C3 on C14 equatorial; C2 on C15 equatorial; Cl16 on C15 axial; C21 on C20 equatorial | 0.40 |
| 3 | C1-C2-C3-C4 39°; C1-C2-C15-Cl16 166°; C19-C20-C21-N22 178°; C20-C21-N22-H53 180°; C8 on C9 axial; C5 on C9 equatorial; C3 on C14 equatorial; C2 on C15 equatorial; Cl16 on C15 axial; C21 on C20 equatorial | 0.70 |
| 4 | C1-C2-C3-C4 64°; C1-C2-C15-Cl16 -52°; C19-C20-C21-N22 62°; C20-C21-N22-H53 -73°; C8 on C9 axial; C5 on C9 equatorial; C3 on C14 equatorial; C2 on C15 equatorial; Cl16 on C15 axial; C21 on C20 equatorial | 0.92 |
| 5 | C1-C2-C3-C4 56°; C1-C2-C15-Cl16 -58°; C19-C20-C21-N22 63°; C20-C21-N22-H53 56°; C8 on C9 axial; C5 on C9 equatorial; C3 on C14 equatorial; C2 on C15 equatorial; Cl16 on C15 axial; C21 on C20 equatorial | 0.94 |

### CO[C@@]1(Cc2ccc[nH]2)CC[C@@H]1/C=C\c1ncn[nH]1

| conformer | shape | relative energy (kcal/mol) |
| --- | --- | --- |
| 1 | C1-O2-C3-C4 -174°; O2-C3-C4-C5 -68°; C3-C4-C5-C6 -136°; C11-C12-C13-C14 156°; C13-C14-C15-N16 -3°; hydrogen bond N9-H···O2 2.10 Å | 0.00 |
| 2 | C1-O2-C3-C4 -67°; O2-C3-C4-C5 177°; C3-C4-C5-C6 -84°; C11-C12-C13-C14 175°; C13-C14-C15-N16 -168°; hydrogen bond N19-H···O2 1.79 Å | 0.00 |
| 3 | C1-O2-C3-C4 74°; O2-C3-C4-C5 63°; C3-C4-C5-C6 140°; C11-C12-C13-C14 133°; C13-C14-C15-N16 7°; hydrogen bond N9-H···O2 2.12 Å | 1.35 |
| 4 | C1-O2-C3-C4 -163°; O2-C3-C4-C5 175°; C3-C4-C5-C6 -85°; C11-C12-C13-C14 176°; C13-C14-C15-N16 -160°; hydrogen bond N19-H···O2 1.78 Å | 1.39 |
| 5 | C1-O2-C3-C4 -63°; O2-C3-C4-C5 -60°; C3-C4-C5-C6 -140°; C11-C12-C13-C14 135°; C13-C14-C15-N16 -121°; hydrogen bond N9-H···O2 2.09 Å | 1.69 |

### CO[C@@]1(Cc2ccc[nH]2)CC[C@H]1/C=C/c1ncn[nH]1

| conformer | shape | relative energy (kcal/mol) |
| --- | --- | --- |
| 1 | C1-O2-C3-C4 60°; O2-C3-C4-C5 63°; C3-C4-C5-C6 144°; C11-C12-C13-C14 -129°; C13-C14-C15-N16 0°; hydrogen bond N9-H···O2 2.13 Å | 0.00 |
| 2 | C1-O2-C3-C4 60°; O2-C3-C4-C5 65°; C3-C4-C5-C6 142°; C11-C12-C13-C14 -130°; C13-C14-C15-N16 -178°; hydrogen bond N9-H···O2 2.15 Å | 0.27 |
| 3 | C1-O2-C3-C4 52°; O2-C3-C4-C5 65°; C3-C4-C5-C6 146°; C11-C12-C13-C14 -128°; C13-C14-C15-N16 3°; hydrogen bond N9-H···O2 2.14 Å | 1.38 |
| 4 | C1-O2-C3-C4 64°; O2-C3-C4-C5 64°; C3-C4-C5-C6 139°; C11-C12-C13-C14 83°; C13-C14-C15-N16 -1°; hydrogen bond N9-H···O2 2.14 Å | 1.66 |
| 5 | C1-O2-C3-C4 -61°; O2-C3-C4-C5 -59°; C3-C4-C5-C6 89°; C11-C12-C13-C14 131°; C13-C14-C15-N16 7° | 2.16 |

### CO[C@@]1(Cc2ccc[nH]2)CC[C@H]1/C=C\c1ncn[nH]1

| conformer | shape | relative energy (kcal/mol) |
| --- | --- | --- |
| 1 | C1-O2-C3-C4 -61°; O2-C3-C4-C5 -64°; C3-C4-C5-C6 -146°; C11-C12-C13-C14 -131°; C13-C14-C15-N16 141°; hydrogen bond N9-H···O2 2.14 Å | 0.00 |
| 2 | C1-O2-C3-C4 -63°; O2-C3-C4-C5 176°; C3-C4-C5-C6 -102°; C11-C12-C13-C14 -136°; C13-C14-C15-N16 -17°; hydrogen bond N9-H···N16 1.97 Å | 0.13 |
| 3 | C1-O2-C3-C4 -70°; O2-C3-C4-C5 -63°; C3-C4-C5-C6 -134°; C11-C12-C13-C14 -137°; C13-C14-C15-N16 154°; hydrogen bond N9-H···O2 2.13 Å | 0.30 |
| 4 | C1-O2-C3-C4 -57°; O2-C3-C4-C5 -56°; C3-C4-C5-C6 106°; C11-C12-C13-C14 -123°; C13-C14-C15-N16 -24°; hydrogen bond N9-H···N16 2.02 Å | 0.66 |
| 5 | C1-O2-C3-C4 -151°; O2-C3-C4-C5 69°; C3-C4-C5-C6 116°; C11-C12-C13-C14 -169°; C13-C14-C15-N16 141°; hydrogen bond N19-H···O2 1.93 Å | 1.98 |